Reaction enthalpies from bond strengths (calculated, gas phase, 298.15 K, bond dissociation enthalpies in kJ/mol, ±2 kJ/mol)

C=CCCS(C)(=O)=O + N → C=CCC(N)S(C)(=O)=O + [H][H]; broken C-H in C=CCCS(C)(=O)=O 419.5, N-H in N 448.6; formed C-N in C=CCC(N)S(C)(=O)=O 372.0, H-H in [H][H] 435.4; ΔH 868.1 - 807.4 = 60.7 kJ/mol

CC(=O)CCS(C)(=O)=O + S → CC(=O)CS + CS(C)(=O)=O; broken C-C in CC(=O)CCS(C)(=O)=O 370.5, S-H in S 380.5; formed C-S in CC(=O)CS 285.9, C-H in CS(C)(=O)=O 437.7; ΔH 751.0 - 723.6 = 27.4 kJ/mol

CS(=O)(=O)CC(F)(F)F + Cl → CS(=O)(=O)C(Cl)C(F)(F)F + [H][H]; broken C-H in CS(=O)(=O)CC(F)(F)F 437.9, Cl-H in Cl 431.1; formed C-Cl in CS(=O)(=O)C(Cl)C(F)(F)F 335.7, H-H in [H][H] 435.4; ΔH 869.0 - 771.1 = 97.9 kJ/mol